Conformers, computed (isolated molecules, atoms numbered as in the SMILES, hydrogens last, from a machine-learned potential, ±0.004 eV):

C=C[C@]1(N(C)C)C[C@H]2C[C@@H]([Si](C)(C)C)CC[C@H]2S1:

conformer,shape,energy above the lowest (eV)
1,C1-C2-C3-N4 -129°; C2-C3-N4-C5 60°; C9-C10-Si11-C12 180°; C7 on C8 equatorial; Si11 on C10 equatorial; S18 on C17 axial,0.000
2,C1-C2-C3-N4 -131°; C2-C3-N4-C5 -168°; C9-C10-Si11-C12 175°,0.060
3,C1-C2-C3-N4 141°; C2-C3-N4-C5 172°; C9-C10-Si11-C12 62°; C7 on C8 equatorial; Si11 on C10 equatorial; S18 on C17 axial,0.061
4,C1-C2-C3-N4 -111°; C2-C3-N4-C5 69°; C9-C10-Si11-C12 -58°; C7 on C8 equatorial; Si11 on C10 equatorial; S18 on C17 axial,0.095
5,C1-C2-C3-N4 133°; C2-C3-N4-C5 -62°; C9-C10-Si11-C12 61°; C7 on C8 equatorial; Si11 on C10 equatorial; S18 on C17 axial,0.110

CC(=O)CCC(=N)OCO:

conformer,shape,energy above the lowest (eV)
1,C1-C2-C4-C5 -167°; C2-C4-C5-C6 74°; C4-C5-C6-N7 -94°; C5-C6-O8-C9 -179°; C6-O8-C9-O10 66°; hydrogen bond O10-H···N7 2.12 Å,0.000
2,C1-C2-C4-C5 -140°; C2-C4-C5-C6 79°; C4-C5-C6-N7 139°; C5-C6-O8-C9 -176°; C6-O8-C9-O10 -68°; hydrogen bond O10-H···N7 2.14 Å,0.054
3,C1-C2-C4-C5 -52°; C2-C4-C5-C6 -67°; C4-C5-C6-N7 -115°; C5-C6-O8-C9 -173°; C6-O8-C9-O10 -68°; hydrogen bond O10-H···N7 2.13 Å,0.106
4,C1-C2-C4-C5 108°; C2-C4-C5-C6 -180°; C4-C5-C6-N7 -115°; C5-C6-O8-C9 -176°; C6-O8-C9-O10 -67°; hydrogen bond O10-H···N7 2.13 Å,0.111

CCCNCC#N:

conformer,shape,energy above the lowest (eV)
1,C1-C2-C3-N4 -178°; C2-C3-N4-C5 -178°; C3-N4-C5-C6 60°,0.000
2,C1-C2-C3-N4 -64°; C2-C3-N4-C5 -180°; C3-N4-C5-C6 60°,0.010
3,C1-C2-C3-N4 -64°; C2-C3-N4-C5 -180°; C3-N4-C5-C6 -60°,0.010
4,C1-C2-C3-N4 58°; C2-C3-N4-C5 69°; C3-N4-C5-C6 55°,0.027
5,C1-C2-C3-N4 179°; C2-C3-N4-C5 176°; C3-N4-C5-C6 70°,0.069